Computed electron affinities of radicals (isolated molecules, 298.15 K, machine-learned potential, ±0.5 kcal/mol):

radical	anion	electron affinity (kcal/mol)
[CH2]C(=O)NC=CN=[N+]=[N-]	[CH2-]C(=O)NC=CN=[N+]=[N-]	48.1
CC(=O)[N]C=CN=[N+]=[N-]	CC(=O)[N-]C=CN=[N+]=[N-]	58.0
[C]#CC=CN=[N+]=[N-]	[C-]#CC=CN=[N+]=[N-]	73.3
[C]#CCC=CN=[N+]=[N-]	[C-]#CCC=CN=[N+]=[N-]	74.3